## Electron affinities of radicals, computed (gas phase, 298.15 K, ±0.5 kcal/mol)

radical: anion, electron affinity (kcal/mol)
CSCNCC[NH]: CSCNCC[NH-], 27.4
[C]#CCCC(=O)OP(=O)(O)O: [C-]#CCCC(=O)OP(=O)(O)O, 76.9
C#CCCC(=O)OP([O])(=O)O: C#CCCC(=O)OP(=O)([O-])O, 112.0
COC(=O)[C]1CCC(=O)C(C2CC2)C1: COC(=O)[C-]1CCC(=O)C(C2CC2)C1, 41.0
COC(=O)C1C[CH]C(=O)C(C2CC2)C1: COC(=O)C1C[CH-]C(=O)C(C2CC2)C1, 43.8
COC(=O)C1CCC(=O)[C](C2CC2)C1: COC(=O)C1CCC(=O)[C-](C2CC2)C1, 37.9
O=[N+]([O-])c1cccc(S(=O)(=O)[N]CC(F)(F)F)c1: O=[N+]([O-])c1cccc(S(=O)(=O)[N-]CC(F)(F)F)c1, 91.7
O=C([CH]S)c1cccc(CO)c1: O=C([CH-]S)c1cccc(CO)c1, 48.4
O=C(C[S])c1cccc(CO)c1: O=C(C[S-])c1cccc(CO)c1, 61.7
[O]Cc1cccc(C(=O)CS)c1: O=C(CS)c1cccc(C[O-])c1, 60.0